Calculated reaction energies (isolated molecules, 298.15 K, ±0.9 kcal/mol):

reaction: reaction enthalpy (kcal/mol) | ΔG (kcal/mol)
CC(=O)Nc1cccc(C=CCOC(C)=O)c1 + C ⇌ CC=Cc1cccc(NC(C)=O)c1 + COC(C)=O: 3.8 | 0.7
CC(=O)Nc1cccc(C=CCOC(C)=O)c1 + O ⇌ CC(=O)Nc1cccc(C=CCO)c1 + CC(=O)O: 3.7 | 1.6